Molecules relaxed and distorted: calculated positions (Å); atoms in the order of the SMILES, hydrogens last

C=CCN/C=C/CC:

1.273 eV higher:
atom,x (Å),y (Å),z (Å)
C1,1.969,3.490,-0.533
C2,1.616,2.723,0.434
C3,0.690,1.610,0.365
N4,1.257,0.280,0.691
C5,0.580,-0.873,0.612
C6,-0.791,-0.952,0.406
C7,-1.459,-2.283,0.369
C8,-2.186,-2.629,-0.948
H9,2.689,4.272,-0.434
H10,1.600,3.302,-1.540
H11,2.004,2.751,1.374
H12,0.265,1.497,-0.783
H13,-0.282,1.749,0.939
H14,2.256,0.259,0.393
H15,1.174,-1.786,0.725
H16,-1.340,-0.112,0.195
H17,-2.250,-2.323,1.157
H18,-0.761,-3.126,0.579
H19,-2.929,-1.775,-1.193
H20,-1.422,-2.728,-1.780
H21,-2.736,-3.451,-0.994

Relaxed:
atom,x (Å),y (Å),z (Å)
C1,2.002,3.463,-0.569
C2,1.610,2.686,0.438
C3,0.654,1.548,0.283
N4,1.279,0.310,0.708
C5,0.545,-0.867,0.603
C6,-0.769,-0.978,0.378
C7,-1.483,-2.296,0.363
C8,-2.174,-2.567,-0.970
H9,2.691,4.280,-0.415
H10,1.633,3.303,-1.573
H11,1.993,2.855,1.438
H12,0.296,1.494,-0.753
H13,-0.220,1.712,0.919
H14,2.227,0.217,0.379
H15,1.136,-1.760,0.775
H16,-1.369,-0.094,0.196
H17,-2.230,-2.323,1.160
H18,-0.769,-3.094,0.580
H19,-2.893,-1.779,-1.197
H20,-1.447,-2.594,-1.781
H21,-2.710,-3.515,-0.956

CC(=O)NNC(=O)N[Si](C)(C)C:

Relaxed:
atom,x (Å),y (Å),z (Å)
C1,1.024,2.466,-2.536
C2,0.611,1.195,-3.222
O3,0.010,1.152,-4.273
N4,0.924,0.019,-2.568
N5,1.767,-0.015,-1.483
C6,1.308,-0.376,-0.218
O7,2.110,-0.636,0.661
N8,-0.040,-0.368,-0.045
Si9,-0.786,-0.704,1.517
C10,-0.208,0.550,2.757
C11,-0.362,-2.428,2.058
C12,-2.608,-0.530,1.174
H13,0.570,3.294,-3.066
H14,0.717,2.465,-1.491
H15,2.108,2.568,-2.553
H16,0.762,-0.831,-3.089
H17,2.734,-0.246,-1.647
H18,-0.581,-0.159,-0.868
H19,-0.636,0.348,3.740
H20,-0.500,1.558,2.462
H21,0.877,0.515,2.842
H22,-0.716,-3.167,1.339
H23,0.717,-2.534,2.160
H24,-0.822,-2.651,3.023
H25,-2.855,0.476,0.834
H26,-2.942,-1.238,0.415
H27,-3.185,-0.723,2.080

0.314 eV higher:
atom,x (Å),y (Å),z (Å)
C1,1.014,2.474,-2.535
C2,0.598,1.202,-3.238
O3,0.007,1.142,-4.263
N4,0.895,0.021,-2.584
N5,1.770,0.038,-1.480
C6,1.278,-0.382,-0.233
O7,2.124,-0.621,0.643
N8,-0.066,-0.356,-0.042
Si9,-0.768,-0.696,1.525
C10,-0.209,0.538,2.755
C11,-0.343,-2.413,2.065
C12,-2.616,-0.530,1.141
H13,0.554,3.291,-3.059
H14,0.745,2.430,-1.511
H15,2.131,2.597,-2.580
H16,0.765,-0.839,-3.118
H17,2.724,-0.243,-1.623
H18,-0.589,-0.186,-0.898
H19,-0.621,0.339,3.716
H20,-0.492,1.538,2.474
H21,0.872,0.499,2.820
H22,-0.736,-3.174,1.315
H23,0.737,-2.546,2.150
H24,-0.828,-2.664,3.034
H25,-2.823,0.450,0.833
H26,-2.980,-1.205,0.396
H27,-3.207,-0.733,2.090